Computed bond strengths (gas phase, 298.15 K, ±2 kJ/mol)

COCCC(O)(C#N)OC

bond	radicals formed	bond dissociation enthalpy (kJ/mol)
C-O	methyl radical, [CH3] + COC(O)(C#N)CC[O]	358
C-O	methoxy radical, C[O] + [CH2]CC(O)(C#N)OC	372
C-C	[CH2]OC + [CH2]C(O)(C#N)OC	388
C-C	[CH2]COC + CO[C](O)C#N	360
C-O	COCC[C](C#N)OC + hydroxyl radical, [OH]	378
C-C	COCC[C](O)OC + [C]#N	470
C-O	COCC[C](O)C#N + methoxy radical, C[O]	332
C-O	COCCC([O])(O)C#N + methyl radical, [CH3]	375
C-H	[CH2]OCCC(O)(C#N)OC + hydrogen atom, [H]	408
C-H	CO[CH]CC(O)(C#N)OC + hydrogen atom, [H]	404
C-H	COC[CH]C(O)(C#N)OC + hydrogen atom, [H]	433
O-H	COCCC([O])(C#N)OC + hydrogen atom, [H]	474
C-H	[CH2]OC(O)(C#N)CCOC + hydrogen atom, [H]	413

NC(=O)C(N)C(=O)NCBr

bond	radicals formed	bond dissociation enthalpy (kJ/mol)
C-N	amino radical, [NH2] + NC([C]=O)C(=O)NCBr	446
C-C	N[C]=O + N[CH]C(=O)NCBr	331
C-N	NC(=O)[CH]C(=O)NCBr + amino radical, [NH2]	351
C-C	N[CH]C(N)=O + O=[C]NCBr	325
C-N	NC(=O)C(N)[C]=O + [NH]CBr	436
C-N	[NH]C(=O)C(N)C(N)=O + [CH2]Br	410
C-Br	[CH2]NC(=O)C(N)C(N)=O + bromine atom, [Br]	266
N-H	[NH]C(=O)C(N)C(=O)NCBr + hydrogen atom, [H]	480
C-H	N[C](C(N)=O)C(=O)NCBr + hydrogen atom, [H]	330
N-H	[NH]C(C(N)=O)C(=O)NCBr + hydrogen atom, [H]	425
N-H	NC(=O)C(N)C(=O)[N]CBr + hydrogen atom, [H]	475
C-H	NC(=O)C(N)C(=O)N[CH]Br + hydrogen atom, [H]	400